Computed positions (Å), displacements from the relaxed shape (Å), forces (eV/Å, ±0.009) and work on the way back, half of force times distance (eV), distorted molecules. Atoms in the order of the SMILES, hydrogens last

O=C(C[C@@H]1CO1)[C@@H](O)c1ccco1:

atom,x (Å),y (Å),z (Å),dx (Å),dy (Å),dz (Å),Fx (eV/Å),Fy (eV/Å),Fz (eV/Å),work (eV)
O1,1.17,2.17,1.33,0.02,-0.01,0.00,-1.64,-0.72,-1.19,0.01
C2,0.34,1.69,0.54,-0.02,-0.01,0.00,1.64,0.33,0.64,0.02
C3,-1.07,1.30,0.93,-0.03,-0.04,-0.01,0.48,2.39,0.35,0.06
C4,-0.98,0.29,2.01,0.03,0.00,-0.01,-1.16,-0.34,0.10,0.02
C5,-1.07,-1.11,1.68,0.02,0.02,-0.01,0.20,-1.63,0.87,0.02
O6,-2.21,-0.42,2.23,0.01,0.01,0.00,0.51,-0.08,-0.31,0.00
C7,0.79,1.41,-0.91,-0.03,-0.02,-0.02,1.30,1.60,1.07,0.05
O8,2.17,1.78,-1.04,0.02,-0.03,0.00,-0.60,0.45,1.11,0.01
C9,0.66,0.00,-1.22,0.02,0.01,0.01,-0.85,-2.29,-0.76,0.02
C10,1.49,-1.08,-1.09,0.05,0.01,0.01,-3.03,-0.34,-1.32,0.08
C11,0.73,-2.23,-1.61,0.04,-0.02,-0.02,-1.42,2.96,0.27,0.06
C12,-0.52,-1.72,-1.98,-0.01,0.00,0.00,1.32,0.00,0.27,0.01
O13,-0.58,-0.37,-1.77,-0.02,0.00,0.00,1.43,-0.48,0.45,0.01
H14,-1.61,0.94,0.08,0.00,-0.03,-0.01,-0.24,-0.21,-0.16,0.00
H15,-1.53,2.26,1.32,-0.01,0.02,-0.01,0.29,-1.18,-0.40,0.01
H16,-0.52,0.61,2.93,-0.02,0.03,0.00,0.42,0.01,0.25,0.00
H17,-1.16,-1.47,0.64,0.02,-0.05,-0.01,-0.02,0.43,0.29,0.01
H18,-0.64,-1.88,2.37,0.01,-0.02,0.01,-0.33,0.83,-0.69,0.01
H19,0.14,2.02,-1.54,-0.02,0.00,0.01,0.05,-0.01,-0.30,0.00
H20,2.42,2.17,-0.16,0.01,-0.01,0.02,-0.45,-0.54,-1.15,0.01
H21,2.46,-1.08,-0.72,0.01,0.01,0.01,1.33,0.05,0.47,-0.01
H22,1.01,-3.23,-1.68,0.00,0.01,-0.02,0.49,-1.23,-0.08,0.01
H23,-1.40,-2.15,-2.45,-0.01,0.01,-0.04,0.29,0.00,0.19,0.01

Sum of the work: 0.42 eV. Energy above the relaxed shape: 0.44 eV

COC(=O)/C=N/Cc1ccncc1:

atom,x (Å),y (Å),z (Å),dx (Å),dy (Å),dz (Å),Fx (eV/Å),Fy (eV/Å),Fz (eV/Å),work (eV)
C1,3.47,2.47,1.07,-0.09,-0.02,0.00,4.89,-4.67,-3.79,0.17
O2,2.46,1.73,0.49,-0.08,0.05,0.02,-0.50,-3.78,-1.14,0.09
C3,2.81,0.35,0.18,-0.09,-0.07,-0.10,3.12,4.93,2.32,0.43
O4,3.92,-0.06,0.41,-0.05,-0.01,-0.16,-1.02,-0.20,-0.23,-0.04
C5,1.72,-0.34,-0.44,-0.11,0.08,-0.10,32.99,-17.12,9.19,2.96
N6,0.83,0.07,-0.68,0.12,0.01,0.01,-37.29,15.84,-11.37,2.22
C7,-0.25,-0.78,-1.39,-0.01,0.08,-0.11,-0.37,1.34,2.54,0.08
C8,-1.58,-0.82,-0.58,-0.01,-0.02,0.01,4.90,2.75,-1.40,0.06
C9,-1.94,0.34,0.06,0.09,-0.03,0.04,-3.09,-1.13,0.33,0.12
C10,-3.20,0.36,0.55,0.09,0.00,-0.06,-2.47,4.06,2.96,0.20
N11,-4.04,-0.69,0.67,0.06,0.01,0.03,-2.19,5.75,2.06,0.01
C12,-3.68,-1.69,0.10,-0.03,0.12,0.05,2.70,-10.17,-3.09,0.73
C13,-2.30,-1.89,-0.47,0.11,0.02,0.10,-4.35,-3.71,-1.24,0.34
H14,3.87,2.08,1.92,0.04,-0.02,-0.13,0.34,-1.10,2.76,0.16
H15,3.11,3.34,1.14,-0.02,-0.14,-0.02,-2.10,6.34,0.77,0.43
H16,4.48,2.44,0.42,0.03,-0.07,-0.02,-2.22,0.36,0.72,0.05
H17,2.01,-1.38,-0.51,-0.11,0.09,-0.04,0.34,-1.18,-0.46,0.06
H18,0.10,-1.75,-1.22,-0.03,0.15,0.07,0.85,-1.74,-1.02,0.18
H19,-0.40,-0.43,-2.42,-0.03,0.12,-0.10,0.30,-0.22,0.33,0.03
H20,-1.47,1.22,0.06,-0.06,-0.03,0.02,2.21,2.71,-0.29,0.11
H21,-3.71,1.39,0.99,-0.05,0.13,-0.11,1.78,-2.67,-1.13,0.16
H22,-4.37,-2.68,0.12,-0.05,-0.02,0.05,1.52,2.37,-0.07,0.06
H23,-2.08,-2.82,-1.10,0.03,0.02,-0.08,-0.34,1.24,1.27,0.04

Sum of the work: 8.64 eV. Energy above the relaxed shape: 7.35 eV